## Bond dissociation enthalpy by substituent, calculated (gas phase, 298.15 K, from a machine-learned potential, ±0.6 kcal/mol)

substituent	molecule	product	bond dissociation enthalpy (kcal/mol)
mercapto	Nc1ccc(NC(=S)NS)cc1	Nc1ccc(NC(=S)[N]S)cc1 + [H]	81.3
trimethylsilyl	C[Si](C)(C)NC(=S)Nc1ccc(N)cc1	C[Si](C)(C)[N]C(=S)Nc1ccc(N)cc1 + [H]	97.0
H	NC(=S)Nc1ccc(N)cc1	[NH]C(=S)Nc1ccc(N)cc1 + [H]	98.1
cyclobutyl	Nc1ccc(NC(=S)NC2CCC2)cc1	Nc1ccc(NC(=S)[N]C2CCC2)cc1 + [H]	98.3
chloromethyl	Nc1ccc(NC(=S)NCCl)cc1	Nc1ccc(NC(=S)[N]CCl)cc1 + [H]	98.5
2-hydroxyethyl	Nc1ccc(NC(=S)NCCO)cc1	Nc1ccc(NC(=S)[N]CCO)cc1 + [H]	99.8